**Calculated reaction enthalpies from bond strengths (isolated molecules, 298.15 K, bond dissociation enthalpies in kJ/mol, from a machine-learned potential, ±2 kJ/mol)**

CC(CCl)=NO + chlorine, ClCl → ON=C(Cl)CCl + chloromethane, CCl: ΔH -68 kJ/mol
  broken: C-C in CC(CCl)=NO 421, Cl-Cl in chlorine, ClCl 242
  formed: C-Cl in ON=C(Cl)CCl 381, C-Cl in chloromethane, CCl 350

CC(CP(C)C)=NO + chloromethane, CCl → CC(C)=NO + CP(C)CCl: ΔH -2 kJ/mol
  broken: C-C in CC(CP(C)C)=NO 387, C-Cl in chloromethane, CCl 350
  formed: C-C in CC(C)=NO 406, C-Cl in CP(C)CCl 333